Reaction thermochemistry, calculated (isolated molecules, 298.15 K, machine-learned potential, ±0.7 kcal/mol)

reaction: ΔH (kcal/mol); Gibbs energy of reaction (kcal/mol)
OCC([SiH3])Cc1ccc(C(F)(F)F)cc1 + ClCl -> OCC([SiH3])Cc1ccc(C(F)(F)F)c(Cl)c1 + Cl: -26.4; -25.5
OCC([SiH3])Cc1ccc(C(F)(F)F)cc1 -> C=C([SiH3])Cc1ccc(C(F)(F)F)cc1 + O: 7.4; -3.8
OCC([SiH3])Cc1ccc(C(F)(F)F)cc1 + C -> Cc1ccc(CC([SiH3])CO)cc1 + FC(F)F: 5.9; 3.2
OCC([SiH3])Cc1ccc(C(F)(F)F)cc1 -> O=CC([SiH3])Cc1ccc(C(F)(F)F)cc1 + [H][H]: 15.4; 6.7
Cc1cccc(C=CCO)c1 + ClCl -> Cc1cc(C=CCO)ccc1Cl + Cl: -30.2; -29.1
Cc1cccc(C=CCO)c1 + ClCl -> Cc1cccc(C=CC(O)Cl)c1 + Cl: -33.2; -32.5
Cc1cccc(C=CCO)c1 + Br -> Cc1cccc(C(Br)CCO)c1: -15.3; -4.1
Cc1cccc(C=CCO)c1 + ClCl -> Cc1cccc(C=CCO)c1Cl + Cl: -29.5; -28.1
CCc1cnccc1S + ClCl -> CC(Cl)c1cnccc1S + Cl: -28.8; -27.7
CCc1cnccc1S + ClCl -> CCc1c(S)ccnc1Cl + Cl: -30.8; -30.1
CCc1cnccc1S + O[N+](=O)[O-] -> CCc1cncc([N+](=O)[O-])c1S + O: -25.8; -24.1
CCc1cnccc1S + ClCl -> CCc1cnc(Cl)cc1S + Cl: -30.7; -30.2